**Reaction thermochemistry (computed, isolated molecules, 298.15 K, from a machine-learned potential, ±3 kJ/mol)**

| reaction | type | heat of reaction (kJ/mol) | ΔG (kJ/mol) |
| --- | --- | --- | --- |
| OCc1ccc(Br)cn1 + hydrogen chloride, Cl ⇌ OCc1ccc(Cl)cn1 + hydrogen bromide, Br | exchange of bromine for chlorine | 5 | 5 |
| OCc1ccc(Br)cn1 + chlorine, ClCl ⇌ OC(Cl)c1ccc(Br)cn1 + hydrogen chloride, Cl | chlorination of a saturated carbon | -139 | -135 |
| OCc1ccc(Br)nc1 ⇌ O=Cc1ccc(Br)nc1 + hydrogen, [H][H] | loss of hydrogen from the alcohol | 63 | 28 |
| OCc1ccc(Br)nc1 + chlorine, ClCl ⇌ OC(Cl)c1ccc(Br)nc1 + hydrogen chloride, Cl | chlorination of a saturated carbon | -135 | -132 |
| OCc1ccc(C(F)(F)F)nc1 + chlorine, ClCl ⇌ OCc1ccc(C(F)(F)F)nc1Cl + hydrogen chloride, Cl | chlorination of the aromatic ring | -130 | -127 |
| OCc1ccc(C(F)(F)F)nc1 + chlorine, ClCl ⇌ OCc1cnc(C(F)(F)F)c(Cl)c1 + hydrogen chloride, Cl | chlorination of the aromatic ring | -103 | -100 |
| OCc1ccc(C2CC2)nc1 + chlorine, ClCl ⇌ OCc1ccc(C2CC2)nc1Cl + hydrogen chloride, Cl | chlorination of the aromatic ring | -125 | -122 |
| OCc1ccc(C2CC2)nc1 + chlorine, ClCl ⇌ OC(Cl)c1ccc(C2CC2)nc1 + hydrogen chloride, Cl | chlorination of a saturated carbon | -130 | -126 |
| OCc1ccc(Cc2ccccc2)cn1 + methane, C ⇌ methanol, CO + Cc1ccc(Cc2ccccc2)cn1 | exchange of groups with methane | 29 | 17 |
| OCc1ccc(Cc2ccccc2)cn1 + chlorine, ClCl ⇌ OC(Cl)c1ccc(Cc2ccccc2)cn1 + hydrogen chloride, Cl | chlorination of a saturated carbon | -140 | -136 |
| OCc1ccc(Cl)nc1 + methane, C ⇌ methanol, CO + Cc1ccc(Cl)nc1 | exchange of groups with methane | 18 | 8 |
| OCc1ccc(Cl)nc1 + nitric acid, O[N+](=O)[O-] ⇌ O=[N+]([O-])c1cc(Cl)ncc1CO + water, O | nitration of the aromatic ring with nitric acid | -109 | -100 |
| OCc1ccc(F)nc1 ⇌ O=Cc1ccc(F)nc1 + hydrogen, [H][H] | loss of hydrogen from the alcohol | 61 | 27 |
| OCc1ccc(F)nc1 + chlorine, ClCl ⇌ OCc1cnc(F)c(Cl)c1 + hydrogen chloride, Cl | chlorination of the aromatic ring | -109 | -106 |
| OCc1ccc(O)cn1 + nitric acid, O[N+](=O)[O-] ⇌ O=[N+]([O-])c1cc(CO)ncc1O + water, O | nitration of the aromatic ring with nitric acid | -125 | -118 |
| OCc1ccc(O)cn1 + nitric acid, O[N+](=O)[O-] ⇌ O=[N+]([O-])c1nc(CO)ccc1O + water, O | nitration of the aromatic ring with nitric acid | -136 | -128 |
| OCc1ccc(O)nc1 + nitric acid, O[N+](=O)[O-] ⇌ O=[N+]([O-])c1cc(CO)cnc1O + water, O | nitration of the aromatic ring with nitric acid | -112 | -105 |
| OCc1ccc(O)nc1 + chlorine, ClCl ⇌ OCc1ccc(O)nc1Cl + hydrogen chloride, Cl | chlorination of the aromatic ring | -128 | -125 |
| Oc1ccc(Br)cn1 + chlorine, ClCl ⇌ Oc1ccc(Br)c(Cl)n1 + hydrogen chloride, Cl | chlorination of the aromatic ring | -119 | -117 |
| Oc1ccc(Br)cn1 + nitric acid, O[N+](=O)[O-] ⇌ O=[N+]([O-])c1cc(Br)cnc1O + water, O | nitration of the aromatic ring with nitric acid | -109 | -101 |
| Oc1ccc(Br)nc1 + nitric acid, O[N+](=O)[O-] ⇌ O=[N+]([O-])c1cc(O)cnc1Br + water, O | nitration of the aromatic ring with nitric acid | -91 | -85 |
| Oc1ccc(Br)nc1 + chlorine, ClCl ⇌ Oc1cnc(Br)cc1Cl + hydrogen chloride, Cl | chlorination of the aromatic ring | -125 | -122 |
| Oc1ccc(C2CC2)nc1 + hydrogen, [H][H] ⇌ CCCc1ccc(O)cn1 | opening of the three-membered ring with hydrogen | -151 | -119 |
| Oc1ccc(C2CC2)nc1 + chlorine, ClCl ⇌ Oc1ccc(C2(Cl)CC2)nc1 + hydrogen chloride, Cl | chlorination of a saturated carbon | -126 | -122 |